Calculated bonds broken and formed (gas phase, 298.15 K, bond dissociation enthalpies in kcal/mol, from a machine-learned potential, ±0.5 kcal/mol):

Cc1ccc(N)[nH]1 + Cl → Cc1ccc(Cl)[nH]1 + N; broken C-N in Cc1ccc(N)[nH]1 108.3, Cl-H in Cl 103.0; formed C-Cl in Cc1ccc(Cl)[nH]1 101.8, N-H in N 107.2; ΔH 211.3 - 209.0 = 2.3 kcal/mol

Fc1ccc(S)[nH]1 + C → CS + Fc1ccc[nH]1; broken S-C in Fc1ccc(S)[nH]1 96.1, C-H in C 104.7; formed S-C in CS 74.4, C-H in Fc1ccc[nH]1 120.4; ΔH 200.8 - 194.8 = 6.0 kcal/mol

Nc1ccc(Cl)[nH]1 + O → Nc1ccc(O)[nH]1 + Cl; broken C-Cl in Nc1ccc(Cl)[nH]1 101.4, O-H in O 118.6; formed C-O in Nc1ccc(O)[nH]1 114.8, Cl-H in Cl 103.0; ΔH 220.0 - 217.8 = 2.2 kcal/mol